Electron affinities of radicals, computed (gas phase, 298.15 K, machine-learned potential, ±2 kJ/mol):

radical: anion; electron affinity (kJ/mol)
- CCC1CCC(C[O])CC1: CCC1CCC(C[O-])CC1; 180.1
- C#CN([O])c1cc(F)ccc1Cl: C#CN([O-])c1cc(F)ccc1Cl; 192.6
- [CH2]C(=O)Nc1ccc(OS(C)(=O)=O)cc1: [CH2-]C(=O)Nc1ccc(OS(C)(=O)=O)cc1; 217.8
- [CH2]S(=O)N1CCN=N1: [CH2-]S(=O)N1CCN=N1; 241.3
- [CH2]C(=O)OC(C)(C)CC(=O)O: [CH2-]C(=O)OC(C)(C)CC(=O)O; 262.3
- [CH2]S(=O)(=O)Oc1ccc(NC(C)=O)cc1: [CH2-]S(=O)(=O)Oc1ccc(NC(C)=O)cc1; 264.7
- [O]CNC(=O)OCBr: O=C(NC[O-])OCBr; 265.9
- [C]#CN(O)c1cc(F)ccc1Cl: [C-]#CN(O)c1cc(F)ccc1Cl; 274.3
- [O]CC(O)COC(F)(F)F: [O-]CC(O)COC(F)(F)F; 274.9
- [NH]C(=O)c1c[nH]c(F)n1: [NH-]C(=O)c1c[nH]c(F)n1; 278.6
- [O]C(CO)COC(F)(F)F: [O-]C(CO)COC(F)(F)F; 294.0
- CC(=O)[N]c1ccc(OS(C)(=O)=O)cc1: CC(=O)[N-]c1ccc(OS(C)(=O)=O)cc1; 296.5
- NC(=O)C1=C[N]C(F)=N1: NC(=O)c1c[n-]c(F)n1; 320.8
- O=C([N]CO)OCBr: O=C([N-]CO)OCBr; 336.6
- CC(=O)OC(C)(C)CC([O])=O: CC(=O)OC(C)(C)CC(=O)[O-]; 349.0